A relaxed molecule, calculated positions (Å). Atoms in the order of the SMILES, hydrogens last

# C#C[C@H]1N[C@H]1P(C)C

atom x y z
C1 0.197 2.957 1.486
C2 0.332 1.768 1.641
C3 0.502 0.353 1.854
N4 -0.671 -0.508 2.069
C5 0.085 -0.627 0.809
P6 -0.650 -0.034 -0.752
C7 0.905 0.231 -1.692
C8 -1.147 -1.662 -1.443
H9 0.065 4.001 1.342
H10 1.348 0.087 2.473
H11 -1.503 0.050 1.891
H12 0.675 -1.538 0.756
H13 1.569 -0.632 -1.631
H14 1.416 1.109 -1.298
H15 0.666 0.417 -2.738
H16 -1.483 -1.527 -2.470
H17 -0.326 -2.381 -1.431
H18 -1.980 -2.064 -0.866